Distorted molecules, computed positions (Å) and forces (kJ/mol/Å, ±0.9). Atoms in the order of the SMILES, hydrogens last

**C=C/C=C(/C)Cc1ccccc1**

Energy above the relaxed shape: 237.1 kJ/mol

atom x y z Fx Fy Fz
C1 -3.978 0.968 -0.235 -317.5 198.9 -9.9
C2 -2.814 0.476 -0.475 281.5 -169.6 -123.8
C3 -2.245 -0.635 0.269 378.3 93.2 -378.0
C4 -1.036 -1.236 0.024 13.6 146.0 151.4
C5 -0.398 -2.216 1.036 -628.9 -211.6 -611.4
C6 -0.094 -0.741 -1.024 244.0 -226.0 3.4
C7 1.105 0.022 -0.551 101.1 241.1 308.9
C8 2.439 -0.381 -0.553 43.6 -239.1 -344.1
C9 3.561 0.400 -0.184 -824.8 82.6 130.2
C10 3.264 1.530 0.500 175.5 365.6 109.9
C11 1.973 2.063 0.681 -69.8 -259.3 -86.8
C12 0.931 1.249 0.188 -114.9 45.5 -36.9
H13 -4.596 0.597 0.556 -19.2 -14.2 41.2
H14 -4.434 1.768 -0.847 46.0 -51.0 41.1
H15 -2.247 0.803 -1.340 -4.1 25.2 14.6
H16 -2.774 -0.985 1.008 -273.1 -170.9 391.0
H17 0.454 -1.965 1.357 613.2 208.1 249.3
H18 -0.311 -3.120 0.391 43.6 13.7 66.1
H19 -1.121 -2.460 1.724 -120.8 -38.3 196.1
H20 -0.526 -0.194 -1.784 -119.3 105.2 -144.5
H21 0.445 -1.597 -1.529 -103.0 25.8 25.7
H22 2.635 -1.322 -1.235 -14.2 150.2 156.2
H23 4.429 0.086 -0.362 663.3 -224.8 -120.2
H24 4.118 2.204 0.828 -95.8 -96.5 -30.0
H25 1.728 2.967 1.206 28.7 16.5 6.8
H26 -0.117 1.595 0.322 73.0 -16.2 -6.2

**N#CCC[C@@H](C=O)c1ccc(C(F)(F)F)cc1**

Energy above the relaxed shape: 726.1 kJ/mol

atom x y z Fx Fy Fz
N1 0.520 -0.756 3.960 -366.1 612.7 -272.2
C2 -0.147 0.191 3.444 268.7 -824.3 203.2
C3 -1.154 0.682 2.386 732.3 645.0 572.0
C4 -2.014 -0.102 1.717 99.9 -108.3 -907.2
C5 -1.137 -1.176 0.824 -561.5 349.2 -13.2
C6 -2.156 -2.027 0.015 625.0 -55.0 257.7
O7 -3.293 -1.992 -0.068 -584.2 127.9 -48.6
C8 -0.300 -0.438 -0.069 517.2 -318.7 -115.5
C9 1.223 -0.883 0.014 -252.8 603.6 -286.7
C10 2.121 -0.035 -0.761 -447.5 -182.5 68.9
C11 1.673 0.786 -1.868 -24.8 -162.6 1.9
C12 2.749 1.320 -2.837 -355.1 96.0 89.1
F13 2.056 1.420 -4.030 234.2 -52.7 25.1
F14 2.833 2.649 -2.436 193.6 -127.6 -76.7
F15 3.906 0.591 -2.894 -189.5 206.0 -28.8
C16 0.310 0.934 -2.165 -274.6 -207.1 -20.4
C17 -0.742 0.100 -1.203 579.1 383.7 -274.2
H18 -1.610 1.383 3.078 -69.1 84.6 -56.8
H19 -0.244 1.272 1.939 -233.8 -43.0 -81.2
H20 -2.555 0.524 0.903 27.9 -109.7 172.2
H21 -2.530 -0.669 2.295 -400.6 -303.8 334.8
H22 -0.615 -1.664 1.534 160.3 -234.6 184.8
H23 -1.597 -2.860 -0.277 92.2 -189.9 -160.5
H24 1.397 -1.304 0.942 117.6 -112.9 136.1
H25 3.103 -0.104 -0.513 276.7 -11.2 19.7
H26 -0.220 1.390 -3.238 196.4 -118.8 342.0
H27 -1.685 0.360 -1.399 -361.4 54.0 -65.7

**C=CCNC(=S)NN(C)C**

Energy above the relaxed shape: 660.0 kJ/mol

atom x y z Fx Fy Fz
C1 -0.248 -0.604 -3.765 397.5 544.9 -932.3
C2 -0.159 -1.113 -2.663 -429.8 -444.7 780.1
C3 0.980 -1.238 -1.678 -298.2 -536.7 -149.6
N4 0.664 -0.712 -0.444 13.8 386.2 542.0
C5 0.124 -1.168 0.795 178.8 -995.7 -1311.8
S6 -0.505 -2.845 0.686 82.4 182.8 77.0
N7 -0.113 -0.470 1.729 958.3 1282.0 -176.5
N8 0.023 0.948 1.552 116.6 58.7 -2.6
C9 -1.189 1.680 1.412 -364.3 -673.2 -360.9
C10 0.639 1.520 2.703 592.5 -9.3 40.9
H11 0.920 -0.133 -4.074 -318.6 -88.9 5.7
H12 -1.044 -0.476 -4.568 103.9 -41.7 159.4
H13 -1.223 -1.545 -2.359 224.8 42.6 29.5
H14 1.776 -0.927 -2.231 274.1 167.5 -41.9
H15 1.126 -2.401 -1.644 -17.5 190.1 53.9
H16 0.858 0.300 -0.283 -3.7 -95.3 -67.6
H17 -0.734 -0.766 2.167 -1218.5 -530.7 974.6
H18 -1.111 2.608 1.097 91.8 433.4 -65.2
H19 -1.859 1.192 0.402 180.9 104.2 267.4
H20 -1.809 1.454 2.230 -113.9 53.9 121.8
H21 1.827 1.008 2.743 -327.0 120.0 26.2
H22 0.954 2.637 2.541 -126.8 -194.3 36.7
H23 0.138 1.276 3.646 2.5 44.3 -6.8

**C=C[C@H]1C=C[C@H](c2ccc(F)cc2)C=C1**

Energy above the relaxed shape: 1154.5 kJ/mol

atom x y z Fx Fy Fz
C1 1.102 -3.935 -2.579 681.1 210.1 -155.5
C2 1.490 -2.690 -2.079 -987.1 -660.3 140.6
C3 0.392 -2.074 -1.116 418.7 448.2 -364.8
C4 1.187 -1.663 0.014 -140.2 -121.2 496.6
C5 1.155 -0.435 0.648 337.7 -1201.1 298.3
C6 0.899 0.695 0.158 -704.0 590.6 -873.6
C7 -0.223 1.385 0.608 -436.9 593.3 994.4
C8 0.053 2.637 1.454 447.6 172.7 -524.3
C9 -0.817 3.387 2.172 534.4 342.0 -159.2
C10 -1.963 2.851 2.265 -163.7 1801.6 894.6
F11 -2.704 3.716 3.304 7.4 -157.1 -197.7
C12 -2.287 1.767 2.095 -948.2 -1733.3 -96.8
C13 -1.465 1.021 1.393 373.1 -719.2 -819.9
C14 0.157 0.568 -1.450 21.3 -655.4 154.5
C15 -0.163 -0.798 -1.733 60.8 306.5 -245.6
H16 2.008 -4.491 -3.214 -275.9 116.5 140.0
H17 0.249 -4.457 -2.353 -176.0 -91.2 57.7
H18 2.231 -2.163 -2.312 601.1 380.8 -178.2
H19 -0.374 -2.715 -1.063 -240.1 -262.6 110.3
H20 1.339 -2.594 0.678 56.5 169.6 -68.8
H21 1.524 -0.425 1.649 36.2 -12.2 73.0
H22 1.583 1.299 -0.162 447.7 362.2 -71.8
H23 0.959 3.346 1.045 -137.8 -208.1 129.7
H24 -0.605 4.412 2.515 -0.1 -87.5 -12.9
H25 -3.209 1.216 2.513 138.9 138.3 -71.2
H26 -1.831 0.020 0.883 19.2 142.8 185.7
H27 -0.363 1.232 -2.090 9.3 136.8 3.8
H28 -0.610 -0.919 -2.784 18.9 -2.9 161.0

**CC(=O)O/C=C/c1ccc([N+](=O)[O-])cc1**

Energy above the relaxed shape: 553.2 kJ/mol

atom x y z Fx Fy Fz
C1 3.133 0.078 4.177 791.2 267.2 -32.1
C2 2.023 0.339 3.498 -613.6 179.5 -321.9
O3 1.046 0.916 3.879 -59.9 37.4 76.2
O4 2.080 -0.060 2.201 -76.0 -84.0 -225.7
C5 0.951 0.049 1.378 -124.6 -67.0 -88.7
C6 0.937 -0.450 0.061 187.4 230.5 824.1
C7 -0.064 -0.237 -0.747 -807.7 43.4 -607.9
C8 0.061 -0.378 -2.184 455.7 -26.3 -56.8
C9 -0.791 -0.304 -3.234 -539.3 128.4 564.8
C10 -2.212 -0.034 -2.813 461.4 -22.6 691.5
N11 -3.167 0.045 -3.655 -1043.8 59.8 -503.8
O12 -4.414 0.300 -3.279 274.7 0.2 129.4
O13 -3.141 -0.179 -4.862 285.2 -36.0 -76.0
C14 -2.655 0.134 -1.337 822.4 -149.1 -213.6
C15 -1.442 -0.023 -0.403 -215.1 56.7 -384.2
H16 3.470 -0.881 4.171 89.6 -259.6 -18.3
H17 4.069 0.782 3.533 -243.9 -217.3 159.6
H18 3.218 0.515 5.101 -39.6 72.6 215.7
H19 -0.045 0.446 1.762 190.6 -28.1 13.8
H20 1.808 -0.754 -0.261 420.3 -174.9 -189.7
H21 1.140 -0.491 -2.579 -140.3 -7.8 97.8
H22 -0.613 -0.403 -4.208 99.3 -36.9 -343.0
H23 -3.603 0.266 -0.925 -129.2 22.3 0.1
H24 -1.748 0.143 0.550 -45.0 11.7 288.6

**CC(=O)O[C@@H]1CC[C@@H]1CCl**

Energy above the relaxed shape: 43.2 kJ/mol

atom x y z Fx Fy Fz
C1 1.098 0.330 -3.052 53.0 -23.4 -133.2
C2 1.176 -0.169 -1.668 18.4 -83.3 255.5
O3 2.170 -0.365 -0.979 -90.7 41.2 -125.6
O4 -0.072 -0.418 -1.148 17.7 35.0 -47.2
C5 -0.134 -0.907 0.208 272.4 -23.7 -85.2
C6 -1.499 -1.131 0.731 4.2 -232.3 78.4
C7 -0.978 -0.648 2.081 -166.5 259.9 170.7
C8 0.186 0.076 1.395 -97.5 -20.0 -195.9
C9 -0.092 1.513 0.949 169.3 -90.5 161.7
Cl10 -0.074 2.538 2.418 -10.5 24.9 -3.3
H11 0.536 1.260 -3.109 5.4 6.5 16.3
H12 0.529 -0.397 -3.672 47.2 39.0 37.4
H13 2.126 0.479 -3.465 -95.1 -16.0 37.1
H14 0.568 -1.787 0.256 -85.3 69.9 13.7
H15 -1.858 -2.175 0.713 0.5 52.0 -19.2
H16 -2.196 -0.494 0.276 -96.7 89.0 -39.5
H17 -0.641 -1.378 2.792 1.9 -55.2 -0.7
H18 -1.685 0.076 2.651 106.5 -119.8 -78.6
H19 1.165 -0.036 1.781 79.5 10.4 49.9
H20 -1.020 1.633 0.484 -129.0 19.2 -70.0
H21 0.731 1.847 0.333 -4.7 17.1 -22.4

**C=CCCC(=O)O/N=C\C(C)C**

Energy above the relaxed shape: 45.4 kJ/mol

atom x y z Fx Fy Fz
C1 0.002 -1.655 2.683 -125.7 57.2 188.8
C2 0.739 -2.099 1.723 318.7 -42.9 -222.7
C3 0.368 -3.200 0.786 -221.3 57.2 -75.8
C4 0.086 -2.625 -0.682 58.2 -206.3 116.0
C5 -1.061 -1.730 -0.587 -284.3 156.7 -66.9
O6 -2.204 -2.017 -0.321 118.3 -28.7 10.1
O7 -0.717 -0.432 -0.923 139.9 -35.1 -1.6
N8 -1.746 0.510 -0.933 -129.1 -100.5 19.4
C9 -1.296 1.687 -0.997 192.2 -11.2 36.1
C10 0.174 2.085 -0.996 -100.4 120.7 -46.3
C11 0.734 2.058 0.412 78.5 64.9 -2.1
C12 0.291 3.497 -1.651 43.6 -112.4 -34.3
H13 0.342 -0.882 3.352 -7.1 15.7 -0.6
H14 -0.948 -2.121 2.886 -24.9 7.2 7.8
H15 1.762 -1.641 1.535 -126.0 -45.8 24.9
H16 1.111 -3.953 0.673 66.0 -54.4 17.6
H17 -0.601 -3.663 1.141 106.7 31.5 -40.5
H18 0.977 -2.155 -1.041 37.7 48.0 -26.0
H19 -0.150 -3.487 -1.350 -0.3 70.1 48.0
H20 -2.041 2.431 -0.955 -78.9 75.0 -13.1
H21 0.674 1.362 -1.600 49.6 -41.1 -40.8
H22 1.804 2.409 0.398 -85.0 -66.7 4.7
H23 0.612 1.063 0.841 26.8 13.4 11.6
H24 0.215 2.792 1.026 -16.0 -9.7 14.3
H25 1.341 3.795 -1.734 -18.8 -1.3 13.9
H26 -0.244 4.225 -1.069 -21.0 36.4 25.4
H27 -0.116 3.482 -2.672 2.7 1.9 31.8